Tautomers, calculated (gas phase, 298.15 K, ±2 kJ/mol):

tautomer A	tautomer B	ΔH (A to B) (kJ/mol)	ΔG (A to B) (kJ/mol)
CN(C)c1ncc(Br)[nH]1	CN(C)c1nc(Br)c[nH]1	-6.2	-5.7
CN(C)c1ncc(C#N)[nH]1	CN(C)c1nc(C#N)c[nH]1	0.5	1.2
CN(C)C1=NC(=C(O)O)C=N1	CN(C)c1nc(C(=O)O)c[nH]1	-81.4	-80.9
CN(C)c1ncc(C(=O)O)[nH]1	CN(C)c1nc(C(=O)O)c[nH]1	8.9	10.0
CN(C)C1=NC(C(=O)O)C=N1	CN(C)c1nc(C(=O)O)c[nH]1	-48.0	-46.5
CN(C)c1ncc(C2CC2)[nH]1	CN(C)c1nc(C2CC2)c[nH]1	-6.6	-6.1